Computed geometry and vibrations (isolated molecules, Å, at the energy minimum)

C/C=N/OC(=O)Cc1ccc(N)cc1, C10H12N2O2:

26
C/C=N/OC(=O)Cc1ccc(N)cc1 C10H12N2O2
H -1.31 0.69 2.06
H -1.83 -0.90 -2.29
C -1.28 -0.50 -0.26
H -1.98 0.32 -0.16
O 1.27 1.50 1.93
H -0.99 -2.88 -3.41
C 0.42 -1.90 0.67
C 1.01 2.93 0.29
C 0.29 3.68 -0.77
O 1.43 -0.08 3.44
H 0.21 -3.83 -2.77
H 1.23 -3.39 -0.63
H 0.78 3.53 -1.73
H -0.90 -0.80 2.94
H 2.07 3.12 0.48
C 0.75 0.41 2.58
C 0.52 -2.58 -0.53
C -0.59 -0.12 2.15
C -0.48 -0.85 0.83
H -0.74 3.35 -0.83
N -0.16 -2.89 -2.84
H 1.06 -2.18 1.50
H 0.31 4.75 -0.56
N 0.38 2.06 0.98
C -0.29 -2.24 -1.61
C -1.19 -1.19 -1.46

Vibrational wavenumbers, cm⁻¹: 18, 34, 76, 88, 99, 130, 175, 204, 265, 273, 313, 322, 386, 406, 415, 428, 463, 515, 524, 610, 637, 653, 700, 725, 816, 827, 833, 862, 882, 911, 929, 952, 971, 976, 1017, 1035, 1084, 1094, 1140, 1145, 1179, 1200, 1227, 1287, 1305, 1315, 1349, 1358, 1365, 1424, 1471, 1475, 1487, 1487, 1559, 1635, 1658, 1676, 1702, 1821, 3047, 3082, 3115, 3131, 3146, 3154, 3169, 3169, 3184, 3188, 3565, 3667
Zero-point energy: 130.9 kcal/mol
Entropy at 298.15 K (vibrations below 60 cm^-1 counted as 60): 488.8 J/(mol K)
Rotational constants (GHz): 0.936, 0.461, 0.349

CCC(=O)O/N=C/Br, C4H6BrNO2:

14
CCC(=O)O/N=C/Br C4H6BrNO2
H 2.35 -1.59 1.25
Br -3.94 -1.02 -1.71
H -0.05 -0.90 1.03
C 0.73 -0.48 0.38
C -2.72 0.33 -1.29
N -1.62 0.00 -0.75
O 1.02 1.91 0.28
H -3.01 1.34 -1.54
H 2.12 0.02 1.96
C 2.10 -0.55 1.03
H 2.86 -0.14 0.37
H 0.68 -1.05 -0.54
C 0.35 0.94 0.07
O -0.87 1.18 -0.53

Vibrational wavenumbers, cm⁻¹: 72, 89, 93, 118, 223, 252, 280, 283, 348, 544, 574, 602, 777, 812, 866, 901, 982, 1024, 1106, 1113, 1169, 1282, 1292, 1389, 1428, 1460, 1504, 1510, 1625, 1844, 3060, 3070, 3106, 3139, 3144, 3183
Zero-point energy: 63.3 kcal/mol
Entropy at 298.15 K (vibrations below 60 cm^-1 counted as 60): 405.7 J/(mol K)
Rotational constants (GHz): 4.420, 0.445, 0.406

CCC(=O)O/N=C\Br, C4H6BrNO2:

14
CCC(=O)O/N=C\Br C4H6BrNO2
H 0.92 1.43 0.48
H 0.91 -3.26 -2.65
C -0.47 0.01 -0.21
H -1.89 1.38 1.73
O -1.56 -0.00 -0.70
N 0.17 -1.74 -1.57
Br 2.83 -2.60 -1.13
H -0.62 2.55 2.10
O 0.55 -0.86 -0.56
C 0.04 0.92 0.87
H -1.36 2.52 0.50
C 1.11 -2.54 -1.88
H 0.39 0.29 1.69
C -1.02 1.90 1.33

Vibrational wavenumbers, cm⁻¹: 23, 51, 87, 122, 188, 218, 293, 417, 482, 534, 567, 677, 738, 810, 841, 934, 951, 1032, 1099, 1116, 1147, 1281, 1291, 1390, 1428, 1471, 1504, 1511, 1639, 1860, 3059, 3060, 3097, 3140, 3143, 3237
Zero-point energy: 63.5 kcal/mol
Entropy at 298.15 K (vibrations below 60 cm^-1 counted as 60): 407.3 J/(mol K)
Rotational constants (GHz): 3.884, 0.536, 0.473

CCC(=O)O/N=C/C#N, C5H6N2O2:

15
CCC(=O)O/N=C/C#N C5H6N2O2
H 3.14 -0.25 0.40
C 1.09 -0.38 -0.28
C 0.69 0.98 0.22
C -3.67 -0.62 0.33
H 2.90 0.28 -1.25
N -1.47 0.10 0.24
H 2.86 -1.44 -0.87
O 1.41 1.91 0.41
C 2.59 -0.45 -0.51
H 0.53 -0.59 -1.18
C -2.68 0.40 0.51
H -2.98 1.38 0.85
H 0.76 -1.12 0.45
O -0.66 1.20 0.48
N -4.51 -1.40 0.21

Vibrational wavenumbers, cm⁻¹: 78, 84, 93, 127, 222, 223, 223, 296, 360, 468, 496, 543, 622, 651, 813, 814, 930, 1008, 1015, 1060, 1109, 1114, 1160, 1293, 1344, 1388, 1429, 1460, 1504, 1510, 1633, 1858, 2290, 3061, 3070, 3106, 3141, 3145, 3170
Zero-point energy: 68.5 kcal/mol
Entropy at 298.15 K (vibrations below 60 cm^-1 counted as 60): 403.7 J/(mol K)
Rotational constants (GHz): 4.399, 0.708, 0.615

CCC(=O)O/N=C/C(F)F, C5H7F2NO2:

17
CCC(=O)O/N=C/C(F)F C5H7F2NO2
C 1.61 -1.70 -0.68
C -1.03 1.92 -0.08
H -1.29 1.82 -1.14
O 0.31 0.02 -0.34
H 2.05 -1.14 -1.50
H -2.36 3.56 0.32
C -0.71 0.54 0.43
H -1.88 2.67 1.76
F 3.45 -3.00 -0.11
C 2.12 -3.07 -0.38
H -0.12 2.51 -0.05
H -3.06 1.98 0.66
O -1.22 -0.03 1.35
N 0.68 -1.27 0.06
H 1.61 -3.53 0.46
F 1.98 -3.85 -1.47
C -2.15 2.57 0.71

Vibrational wavenumbers, cm⁻¹: 28, 46, 61, 93, 116, 208, 231, 236, 271, 338, 485, 491, 544, 569, 613, 696, 810, 909, 948, 956, 1027, 1093, 1106, 1116, 1134, 1142, 1182, 1292, 1310, 1380, 1390, 1424, 1428, 1472, 1504, 1511, 1700, 1860, 3058, 3060, 3096, 3139, 3140, 3144, 3157
Zero-point energy: 77.9 kcal/mol
Entropy at 298.15 K (vibrations below 60 cm^-1 counted as 60): 436.1 J/(mol K)
Rotational constants (GHz): 4.809, 0.430, 0.427

CCC(=O)O/N=C\F, C4H6FNO2:

14
CCC(=O)O/N=C\F C4H6FNO2
N 1.31 -0.90 -1.73
O -0.13 1.18 -1.17
H 0.14 0.24 1.76
O 0.69 -0.82 -0.48
H -1.93 1.55 2.28
C -0.66 0.33 1.03
C -1.50 1.58 1.28
F 2.08 -2.90 -0.90
H 2.52 -2.18 -2.74
C -0.04 0.34 -0.34
H -0.89 2.47 1.19
H -2.31 1.65 0.55
C 1.98 -1.97 -1.83
H -1.26 -0.58 1.12

Vibrational wavenumbers, cm⁻¹: 28, 53, 125, 129, 218, 239, 317, 427, 538, 583, 651, 753, 810, 880, 940, 962, 1034, 1096, 1116, 1128, 1180, 1292, 1344, 1392, 1428, 1473, 1504, 1512, 1720, 1859, 3059, 3060, 3098, 3139, 3143, 3255
Zero-point energy: 65.0 kcal/mol
Entropy at 298.15 K (vibrations below 60 cm^-1 counted as 60): 386.5 J/(mol K)
Rotational constants (GHz): 5.964, 0.979, 0.850